Computed geometry (gas phase, Å, at the energy minimum):

35
C11H18N4O2
H 1.451 6.837 1.228
C -1.962 -2.450 -2.088
C 1.665 4.884 0.854
C 1.763 1.259 1.063
O 2.026 4.673 2.124
C 1.764 2.742 1.202
H 0.222 -2.514 -2.026
N 0.317 -1.205 1.196
N -2.110 -2.745 0.283
H 1.584 -0.834 -0.384
C -0.448 -0.686 -1.094
H 1.688 0.791 2.043
H -1.384 -0.271 -0.714
H -3.451 -1.522 -0.792
H -0.605 -0.915 1.509
H -2.229 -1.701 -2.833
C 0.271 -2.636 0.931
H 0.993 6.370 -0.311
H 2.699 0.931 0.595
C 1.482 3.706 0.200
C -0.617 -2.172 -1.419
H -0.184 -0.134 -1.998
H 1.267 -2.962 0.623
N 1.611 6.201 0.464
H -1.934 -3.423 -2.581
H -2.481 -3.499 0.841
O 0.671 0.904 0.232
H 1.179 3.537 -0.815
H -3.710 -3.244 -1.046
N 2.081 3.281 2.349
C -0.736 -3.018 -0.149
H -0.584 -4.073 -0.417
C 0.607 -0.475 -0.026
H 0.035 -3.155 1.861
C -2.943 -2.481 -0.906
SMILES: Nc1cc(CO[C@@H]2C[C@@H]3CCN[C@@H]3CN2)no1

35
C11H18N4O2
C 2.752 3.476 -0.439
C -2.193 -1.930 -0.513
H 3.786 2.022 -1.494
H -4.632 -3.976 1.934
H -3.677 -5.252 1.412
C -0.094 -0.239 0.476
C -3.093 -3.451 0.757
H 3.741 3.831 -0.146
C 0.433 0.967 1.247
H 1.255 3.936 1.105
O -1.221 0.270 -0.275
N 0.938 -0.838 -0.316
H -0.463 -1.008 1.158
H 2.351 -0.545 -1.811
H 0.911 0.464 -2.031
N -1.547 -3.033 -0.795
C 1.594 0.038 -1.286
C -3.192 -2.122 0.475
H -0.401 1.453 1.754
H -3.853 -1.394 0.906
C 1.891 3.112 0.785
H 0.646 -1.721 -0.707
N -3.714 -4.277 1.658
N 2.829 2.240 -1.261
O -2.133 -4.022 0.021
H 0.388 2.242 -0.461
H 1.138 0.612 2.001
H 2.898 0.719 0.242
H -2.633 -0.164 -1.628
H 2.277 4.266 -1.021
C -1.771 -0.659 -1.183
C 1.123 1.902 0.275
C 2.210 1.169 -0.489
H 2.521 2.821 1.628
H -1.067 -0.910 -1.980
SMILES: Nc1cc(CO[C@@H]2C[C@H]3CCN[C@@H]3CN2)no1

33
C14H18O
C 0.716 0.285 -1.096
C 0.288 -0.228 1.287
C -0.130 2.708 0.557
C 1.242 2.047 0.664
H -0.055 3.767 0.806
H 2.370 3.767 0.007
H 2.724 1.687 2.213
H 1.359 0.662 -1.881
C -1.680 -2.377 -0.814
C -0.827 -0.877 0.954
H -0.452 -5.282 -1.217
H -2.309 -0.427 -0.508
H -1.395 -1.400 1.714
O -0.644 -3.262 -0.818
C 1.778 2.217 2.085
H 3.183 2.231 -0.298
H 2.179 0.150 0.423
H 1.955 3.274 2.292
H 1.833 2.744 -1.318
H 1.075 1.850 2.831
C 2.213 2.732 -0.298
C -2.832 -3.009 -1.157
H -0.841 2.246 1.241
H -3.142 -5.184 -1.679
H 0.603 -0.244 2.322
H -3.803 -2.553 -1.234
C -1.155 -4.471 -1.170
C -0.396 -0.361 -1.442
C -1.355 -0.964 -0.452
H -0.638 -0.496 -2.489
H -0.527 2.623 -0.455
C -2.488 -4.381 -1.390
C 1.152 0.526 0.320
SMILES: CC(C)(C)[C@H]1C=C[C@H](c2ccco2)C=C1

19
C4H8N2O4S
C 0.487 -0.513 -1.393
C 1.721 -0.145 -3.331
H 2.614 0.097 -2.764
H -0.188 2.157 2.418
H 0.492 0.842 3.440
N -0.654 -0.149 1.183
H -0.546 -2.269 -1.241
N -0.325 -1.415 -0.755
S -1.636 0.271 2.507
H -0.851 1.858 4.041
H 1.190 0.768 -3.583
O -2.739 1.119 2.051
C -0.969 -1.285 0.483
O -1.713 -2.154 0.865
O 0.816 0.572 -0.970
H -0.141 0.567 0.675
H 1.971 -0.704 -4.224
C -0.402 1.396 3.166
O 0.871 -1.015 -2.569
SMILES: COC(=O)NC(=O)N[S@@](C)=O

28
C7H11ClF4N2O3
C -1.801 0.252 -0.731
O -0.835 -1.963 -0.634
C -3.177 -1.181 0.754
H -0.376 -2.519 0.008
F -4.236 -0.547 1.262
N 1.503 2.810 -2.690
H 0.825 2.416 -3.325
N -2.111 -0.271 0.613
F 2.537 0.579 0.570
Cl 2.210 -1.207 -1.191
C -0.888 -0.704 -0.093
O 0.748 -1.364 1.446
H 1.863 -0.339 2.866
H 2.572 1.061 -2.490
C 1.019 -1.025 2.800
H 1.069 3.542 -2.149
C 1.521 0.159 -0.257
H -2.375 -0.148 -1.555
H 0.139 -0.579 3.266
O 1.100 1.172 -1.040
F -2.830 -2.148 1.605
H -1.567 1.305 -0.762
C 2.106 1.827 -1.878
F -3.599 -1.772 -0.372
H 1.265 -1.953 3.305
H 0.117 0.598 1.245
C 0.362 -0.280 0.644
H 2.841 2.279 -1.218
SMILES: CO[C@@H]([C@@](F)(Cl)OCN)[C@]1(O)C[N@@]1C(F)(F)F

28
C7H11ClF4N2O3
H 2.145 0.120 -1.589
H 1.788 -2.253 2.029
H 0.266 -2.169 -2.731
F -2.066 -1.130 0.205
C 0.427 -0.582 -1.184
H -0.363 -2.649 -1.065
F 1.757 1.624 0.455
C -2.113 -0.662 -1.062
O -0.465 1.436 0.571
N -0.894 -0.647 -1.755
H -0.455 2.916 2.019
C 0.767 -0.536 0.297
H 1.715 -3.033 0.426
C -0.655 2.841 0.952
C 0.706 0.875 0.888
H -2.174 3.181 -0.324
H 3.272 -2.487 1.081
O 2.095 -0.987 0.420
F -2.644 0.552 -1.005
N -1.970 3.255 0.661
C 2.211 -2.266 1.024
Cl 0.944 0.728 2.685
C -0.076 -1.864 -1.754
O 1.259 0.204 -1.958
H 0.076 -1.154 0.866
H -2.653 2.718 1.173
H 0.064 3.428 0.389
F -2.963 -1.456 -1.714
SMILES: CO[C@@H]([C@](F)(Cl)OCN)[C@@]1(O)C[N@@]1C(F)(F)F